Geometry and vibrations, calculated (isolated molecules, Å, at the energy minimum)

O=C1[C@@H]([C@H]2CO2)CC[C@@H]1[N+](=O)[O-], C7H9NO4

21
O=C1[C@@H]([C@H]2CO2)CC[C@@H]1[N+](=O)[O-] C7H9NO4
H 0.211 -1.982 -0.177
C -1.445 -0.582 -0.077
O 1.243 -0.220 -1.806
C 0.385 0.846 0.546
H -0.787 -2.204 1.262
H 1.438 1.297 -3.282
O 0.875 -0.664 3.595
H -0.668 0.134 -2.651
H -1.928 -1.088 -0.911
C 0.567 -0.491 1.292
H -1.316 1.566 -0.559
H -2.207 -0.317 0.653
C -0.371 -1.464 0.582
O 1.014 1.841 0.782
C 1.223 1.153 -2.233
C -0.690 0.675 -0.520
N 0.137 -0.282 2.706
H 1.608 -0.791 1.328
O -0.956 0.250 2.868
H 1.678 1.849 -1.541
C -0.013 0.475 -1.856

Frequencies (harmonic, cm-1): 17, 52, 95, 134, 147, 178, 270, 290, 378, 414, 421, 485, 594, 636, 643, 740, 782, 823, 845, 852, 882, 912, 938, 951, 1022, 1032, 1072, 1095, 1123, 1158, 1171, 1177, 1188, 1210, 1264, 1277, 1302, 1308, 1334, 1356, 1363, 1402, 1426, 1488, 1502, 1533, 1609, 1812, 3076, 3082, 3094, 3125, 3126, 3132, 3140, 3162, 3227
Zero-point energy: 430 kJ/mol
Entropy at 298.15 K (vibrations below 60 cm^-1 counted as 60): 428.0 J/(mol K)
Rotational constants (GHz): 1.938, 0.691, 0.635

O=C1[C@H]([C@@H]2CO2)CC[C@@H]1[N+](=O)[O-], C7H9NO4

21
O=C1[C@H]([C@@H]2CO2)CC[C@@H]1[N+](=O)[O-] C7H9NO4
H 0.036 -1.710 -1.922
H 2.548 1.862 1.098
O -2.625 0.867 -2.615
C 0.795 0.659 1.661
H 1.351 -1.649 0.431
O 1.998 0.122 2.196
C 0.301 -1.434 0.247
O -0.630 1.647 -2.254
N -1.537 0.849 -2.066
H -0.721 -0.753 2.064
H -2.143 -0.897 -1.127
C -0.231 -0.344 1.179
C -1.297 -0.216 -1.056
H -0.252 -2.358 0.411
C 2.071 0.898 0.992
C -1.269 0.404 0.351
H 2.336 0.334 0.108
H 0.789 -0.178 -1.466
C 0.044 -0.917 -1.178
O -1.931 1.339 0.706
H 0.369 1.473 2.238

Frequencies (harmonic, cm-1): 31, 46, 82, 137, 161, 186, 266, 294, 350, 392, 448, 520, 561, 604, 659, 733, 750, 791, 846, 882, 886, 930, 955, 981, 997, 1024, 1093, 1098, 1127, 1148, 1167, 1181, 1192, 1209, 1260, 1293, 1300, 1307, 1339, 1352, 1362, 1402, 1438, 1504, 1516, 1539, 1619, 1814, 3065, 3076, 3083, 3108, 3124, 3125, 3143, 3148, 3219
Zero-point energy: 430 kJ/mol
Entropy at 298.15 K (vibrations below 60 cm^-1 counted as 60): 429.3 J/(mol K)
Rotational constants (GHz): 1.861, 0.624, 0.608

O=C1[C@@H](CCO)CC[C@@H]1C1CCC1, C11H18O2

31
O=C1[C@@H](CCO)CC[C@@H]1C1CCC1 C11H18O2
H 0.445 2.553 0.297
H -1.767 1.864 3.225
O 1.311 -1.189 0.754
C 0.661 2.203 1.307
H -0.071 -3.148 -1.360
H 0.781 -0.259 -1.860
H 0.450 3.037 3.319
H -0.244 4.124 2.102
C -0.055 3.084 2.356
H -2.554 0.795 -0.332
H -1.991 -1.380 -1.330
H 1.732 2.044 1.408
H -1.531 -0.230 -2.582
C -0.275 1.045 1.727
C -1.508 0.571 -0.532
H -1.037 1.487 -0.896
H -1.420 -0.679 1.203
C 1.922 -2.742 -2.034
H 0.199 0.498 2.543
H 2.037 -3.581 -2.719
O 2.494 -3.157 -0.815
H 2.475 -1.896 -2.462
C -0.768 0.047 0.699
C 0.363 -0.787 0.115
H -1.971 2.413 1.549
C 0.128 -0.998 -1.375
H 2.292 -2.481 -0.154
C -1.323 -0.547 -1.562
C -1.245 2.100 2.301
C 0.445 -2.380 -1.941
H 0.028 -2.411 -2.951

Frequencies (harmonic, cm-1): 27, 52, 63, 94, 131, 168, 196, 218, 254, 294, 313, 340, 451, 467, 523, 532, 576, 628, 658, 711, 734, 781, 799, 862, 893, 900, 909, 936, 938, 958, 975, 990, 1007, 1026, 1044, 1071, 1095, 1135, 1141, 1167, 1181, 1186, 1200, 1209, 1234, 1251, 1259, 1261, 1264, 1276, 1283, 1296, 1310, 1314, 1339, 1356, 1373, 1384, 1391, 1403, 1471, 1484, 1485, 1492, 1499, 1510, 1518, 1520, 1775, 2977, 2986, 2992, 3024, 3036, 3048, 3055, 3060, 3071, 3071, 3075, 3087, 3107, 3113, 3115, 3122, 3136, 3695
Zero-point energy: 726 kJ/mol
Entropy at 298.15 K (vibrations below 60 cm^-1 counted as 60): 470.5 J/(mol K)
Rotational constants (GHz): 1.633, 0.435, 0.374

O=C1[C@@H](CCO)CC[C@H]1C1CCC1, C11H18O2

31
O=C1[C@@H](CCO)CC[C@H]1C1CCC1 C11H18O2
H -1.628 2.568 1.034
C -1.297 0.061 -0.139
H -1.848 -2.191 1.412
H -0.233 0.379 1.719
H 0.190 4.115 0.319
H 1.777 -2.693 1.258
H 1.329 -2.557 -2.028
H 1.653 -0.941 1.188
H -1.964 0.187 1.947
C -0.221 3.415 -0.404
H -0.437 -1.957 2.439
H 0.891 1.726 0.426
H 3.432 -1.961 -0.303
H -2.474 3.102 -0.432
C 2.397 -1.824 -0.614
C 0.447 2.026 -0.524
C -1.113 -0.160 1.364
C 1.494 -1.859 0.615
H -2.332 -0.190 -0.401
H 2.326 -0.849 -1.102
O -0.159 -1.095 -1.946
C -1.541 2.699 -0.045
C -0.968 1.427 -0.708
C -0.002 -2.025 0.293
H -1.206 1.427 -1.773
H 1.167 1.864 -1.321
H -0.288 3.903 -1.375
H -0.159 -3.035 -0.084
O 2.104 -2.855 -1.537
C -0.447 -1.034 -0.769
C -0.890 -1.674 1.490

Frequencies (harmonic, cm-1): 31, 62, 77, 120, 130, 164, 197, 207, 267, 289, 311, 334, 463, 504, 519, 552, 581, 626, 640, 685, 767, 774, 800, 848, 879, 897, 910, 935, 938, 955, 958, 989, 1017, 1032, 1045, 1057, 1080, 1109, 1134, 1163, 1180, 1186, 1207, 1210, 1218, 1252, 1256, 1259, 1263, 1276, 1281, 1296, 1310, 1320, 1339, 1351, 1363, 1375, 1389, 1416, 1438, 1483, 1486, 1491, 1500, 1511, 1515, 1519, 1771, 2999, 3024, 3030, 3047, 3050, 3056, 3059, 3071, 3072, 3076, 3092, 3099, 3103, 3114, 3115, 3120, 3135, 3750
Zero-point energy: 727 kJ/mol
Entropy at 298.15 K (vibrations below 60 cm^-1 counted as 60): 465.9 J/(mol K)
Rotational constants (GHz): 1.303, 0.532, 0.464